## Conformers (calculated, gas phase, atoms numbered as in the SMILES, hydrogens last, ±0.004 eV)

### COC/C(O)=C/CC(C)=O

| conformer | shape | ΔE (eV) |
| --- | --- | --- |
| 1 | C1-O2-C3-C4 180°; O2-C3-C4-O5 176°; C3-C4-O5-H16 160°; C4-C6-C7-C8 67°; C6-C7-C8-C9 98°; hydrogen bond O5-H···O10 1.84 Å | 0.000 |
| 2 | C1-O2-C3-C4 -81°; O2-C3-C4-O5 166°; C3-C4-O5-H16 158°; C4-C6-C7-C8 68°; C6-C7-C8-C9 98°; hydrogen bond O5-H···O10 1.84 Å | 0.004 |
| 3 | C1-O2-C3-C4 -63°; O2-C3-C4-O5 -59°; C3-C4-O5-H16 162°; C4-C6-C7-C8 68°; C6-C7-C8-C9 97°; hydrogen bond O5-H···O10 1.85 Å | 0.035 |
| 4 | C1-O2-C3-C4 64°; O2-C3-C4-O5 58°; C3-C4-O5-H16 162°; C4-C6-C7-C8 66°; C6-C7-C8-C9 98°; hydrogen bond O5-H···O10 1.86 Å | 0.056 |

### COC/C(O)=C\CCO

| conformer | shape | ΔE (eV) |
| --- | --- | --- |
| 1 | C1-O2-C3-C4 73°; O2-C3-C4-O5 38°; C3-C4-O5-H15 -13°; C4-C6-C7-C8 105°; C6-C7-C8-O9 -61°; hydrogen bond O5-H···O2 2.08 Å | 0.000 |
| 2 | C1-O2-C3-C4 -175°; O2-C3-C4-O5 41°; C3-C4-O5-H15 -22°; C4-C6-C7-C8 99°; C6-C7-C8-O9 -63°; hydrogen bond O5-H···O2 2.04 Å | 0.021 |
| 3 | C1-O2-C3-C4 172°; O2-C3-C4-O5 -38°; C3-C4-O5-H15 21°; C4-C6-C7-C8 98°; C6-C7-C8-O9 -61°; hydrogen bond O5-H···O2 2.02 Å | 0.031 |
| 4 | C1-O2-C3-C4 176°; O2-C3-C4-O5 82°; C3-C4-O5-H15 -175°; C4-C6-C7-C8 87°; C6-C7-C8-O9 -74°; hydrogen bond O9-H···O2 1.99 Å | 0.045 |
| 5 | C1-O2-C3-C4 73°; O2-C3-C4-O5 40°; C3-C4-O5-H15 -15°; C4-C6-C7-C8 114°; C6-C7-C8-O9 178°; hydrogen bond O5-H···O2 2.09 Å | 0.091 |

### COC/C(O)=C/Cc1ccccc1

| conformer | shape | ΔE (eV) |
| --- | --- | --- |
| 1 | C1-O2-C3-C4 70°; O2-C3-C4-O5 44°; C3-C4-O5-H19 -14°; C4-C6-C7-C8 -102°; C6-C7-C8-C9 -108°; hydrogen bond O5-H···O2 2.18 Å | 0.000 |
| 2 | C1-O2-C3-C4 -70°; O2-C3-C4-O5 -44°; C3-C4-O5-H19 14°; C4-C6-C7-C8 107°; C6-C7-C8-C9 -66°; hydrogen bond O5-H···O2 2.18 Å | 0.000 |
| 3 | C1-O2-C3-C4 72°; O2-C3-C4-O5 43°; C3-C4-O5-H19 -16°; C4-C6-C7-C8 104°; C6-C7-C8-C9 112°; hydrogen bond O5-H···O2 2.15 Å | 0.005 |
| 4 | C1-O2-C3-C4 174°; O2-C3-C4-O5 -43°; C3-C4-O5-H19 22°; C4-C6-C7-C8 116°; C6-C7-C8-C9 -58°; hydrogen bond O5-H···O2 2.09 Å | 0.040 |